# Enthalpies of homolysis (computed, gas phase, 298.15 K, ±0.02 eV)

## OB(O)C1CCOC1F

| bond | radicals formed | enthalpy of homolysis (eV) |
| --- | --- | --- |
| C-H | OB(O)[C]1CCOC1F + [H] (hydrogen atom) | 4.066 |
| C-H | OB(O)C1C[CH]OC1F + [H] (hydrogen atom) | 4.190 |
| C-H | OB(O)C1[CH]COC1F + [H] (hydrogen atom) | 4.268 |
| C-H | OB(O)C1CCO[C]1F + [H] (hydrogen atom) | 4.383 |
| C-B | O[B]O + FC1[CH]CCO1 | 4.507 |
| O-H | [O]B(O)C1CCOC1F + [H] (hydrogen atom) | 5.036 |
| C-F | OB(O)C1[CH]OCC1 + [F] (fluorine atom) | 5.144 |
| B-O | [OH] (hydroxyl radical) + O[B]C1CCOC1F | 6.567 |

## Sc1cnc(Br)nc1

| bond | radicals formed | enthalpy of homolysis (eV) |
| --- | --- | --- |
| C-Br | Sc1cn[c]nc1 + [Br] (bromine atom) | 3.383 |
| S-H | [S]c1cnc(Br)nc1 + [H] (hydrogen atom) | 3.504 |
| C-S | [SH] (sulfanyl radical) + Brc1nc[c]cn1 | 3.850 |
| C-H | Sc1[c]nc(Br)nc1 + [H] (hydrogen atom) | 4.666 |

## CSNC(=O)O

| bond | radicals formed | enthalpy of homolysis (eV) |
| --- | --- | --- |
| C-S | [CH3] (methyl radical) + O=C(O)N[S] | 2.787 |
| N-S | C[S] + [NH]C(=O)O | 3.222 |
| C-N | CS[NH] + O=[C]O | 3.469 |
| N-H | CS[N]C(=O)O + [H] (hydrogen atom) | 3.877 |
| C-H | [CH2]SNC(=O)O + [H] (hydrogen atom) | 4.159 |
| C-O | CSN[C]=O + [OH] (hydroxyl radical) | 4.675 |
| O-H | CSNC([O])=O + [H] (hydrogen atom) | 4.721 |

## CC(=O)OC=CP

| bond | radicals formed | enthalpy of homolysis (eV) |
| --- | --- | --- |
| C-O | C[C]=O (acetyl radical) + [O]C=CP | 3.091 |
| P-H | CC(=O)OC=C[PH] + [H] (hydrogen atom) | 3.287 |
| C-P | [CH]=COC(C)=O + [PH2] | 3.681 |
| C-C | [CH3] (methyl radical) + O=[C]OC=CP | 4.115 |
| C-H | [CH2]C(=O)OC=CP + [H] (hydrogen atom) | 4.260 |
| C-O | CC([O])=O + [CH]=CP | 4.303 |
| C-H | CC(=O)OC=[C]P + [H] (hydrogen atom) | 4.585 |
| C-H | CC(=O)O[C]=CP + [H] (hydrogen atom) | 4.843 |

## O=C1OCCC1F

| bond | radicals formed | enthalpy of homolysis (eV) |
| --- | --- | --- |
| C-H | O=C1OCC[C]1F + [H] (hydrogen atom) | 4.058 |
| C-H | O=C1O[CH]CC1F + [H] (hydrogen atom) | 4.238 |
| C-H | O=C1OC[CH]C1F + [H] (hydrogen atom) | 4.337 |
| C-F | O=C1[CH]CCO1 + [F] (fluorine atom) | 4.494 |

## NC(N)C(=O)NCCO

| bond | radicals formed | enthalpy of homolysis (eV) |
| --- | --- | --- |
| C-N | [NH2] (amino radical) + N[CH]C(=O)NCCO | 3.335 |
| C-C | [CH2]NC(=O)C(N)N + [CH2]O | 3.492 |
| C-H | N[C](N)C(=O)NCCO + [H] (hydrogen atom) | 3.556 |
| C-C | N[CH]N + O=[C]NCCO | 3.608 |
| C-H | NC(N)C(=O)NC[CH]O + [H] (hydrogen atom) | 4.017 |
| C-H | NC(N)C(=O)N[CH]CO + [H] (hydrogen atom) | 4.080 |
| C-O | [CH2]CNC(=O)C(N)N + [OH] (hydroxyl radical) | 4.142 |
| C-N | NC(N)[C]=O + [NH]CCO | 4.293 |
| N-H | [NH]C(N)C(=O)NCCO + [H] (hydrogen atom) | 4.314 |
| C-N | [NH]C(=O)C(N)N + [CH2]CO | 4.359 |
| O-H | NC(N)C(=O)NCC[O] + [H] (hydrogen atom) | 4.589 |
| N-H | NC(N)C(=O)[N]CCO + [H] (hydrogen atom) | 4.756 |